Relaxed molecules: computed positions (Å); atoms in the order of the SMILES, hydrogens last

{"atoms": ["N", "C", "C", "C", "C", "C", "C", "C", "O", "C", "C", "C", "C", "C", "C", "H", "H", "H", "H", "H", "H", "H", "H", "H", "H", "H", "H", "H", "H", "H"],
 "positions": [[-3.023, 4.398, -1.939], [-2.378, 3.218, -1.589], [-2.971, 2.322, -0.691], [-2.307, 1.177, -0.294], [-1.025, 0.879, -0.773], [-0.289, -0.32, -0.386], [-0.737, -1.319, 0.394], [0.048, -2.51, 0.756], [-0.467, -3.394, 1.42], [1.505, -2.613, 0.352], [2.374, -1.754, 1.242], [3.726, -2.264, 1.652], [2.606, -2.203, 2.655], [-0.44, 1.783, -1.664], [-1.099, 2.933, -2.07], [-2.728, 4.803, -2.81], [-4.025, 4.378, -1.85], [-3.958, 2.535, -0.302], [-2.793, 0.508, 0.401], [0.717, -0.386, -0.786], [-1.738, -1.312, 0.807], [1.645, -2.342, -0.696], [1.783, -3.659, 0.473], [2.289, -0.686, 1.092], [4.018, -3.237, 1.285], [4.532, -1.553, 1.746], [2.659, -1.451, 3.426], [2.144, -3.133, 2.952], [0.551, 1.579, -2.047], [-0.621, 3.617, -2.758]]}

Bonds of each atom but hydrogen, with their lengths:
N1: C2 1.390, H16 1.005, H17 1.006
C2: N1 1.390, C3 1.400, C15 1.396
C3: C2 1.400, C4 1.382, H18 1.082
C4: C3 1.382, C5 1.401, H19 1.080
C5: C4 1.401, C6 1.459, C14 1.398
C6: C5 1.459, C7 1.344, H20 1.085
C7: C6 1.344, C8 1.472, H21 1.083
C8: C7 1.472, O9 1.220, C10 1.515
O9: C8 1.220
C10: C8 1.515, C11 1.512, H22 1.091, H23 1.089
C11: C10 1.512, C12 1.502, C13 1.501, H24 1.082
C12: C11 1.502, C13 1.505, H25 1.080, H26 1.079
C13: C11 1.501, C12 1.505, H27 1.078, H28 1.080
C14: C5 1.398, C15 1.386, H29 1.082
C15: C2 1.396, C14 1.386, H30 1.082

Double bonds: C6=C7, C8=O9
Aromatic bonds: C2:C3, C2:C15, C3:C4, C4:C5, C5:C14, C14:C15

C6=C7 E: C5 and C8 on opposite sides

SMILES: Nc1ccc(/C=C/C(=O)CC2CC2)cc1

{"atoms": ["N", "C", "C", "C", "C", "C", "O", "O", "N", "N", "H", "H", "H", "H", "H", "H", "H"],
 "positions": [[-1.643, -1.846, 1.519], [-1.819, -1.073, 0.289], [-0.588, -0.27, 0.024], [-0.023, 0.241, -1.122], [1.104, 0.949, -0.669], [2.097, 1.705, -1.462], [2.058, 1.795, -2.658], [3.062, 2.291, -0.733], [1.236, 0.878, 0.655], [0.197, 0.14, 1.049], [-2.532, -2.204, 1.838], [-1.048, -2.646, 1.349], [-2.659, -0.395, 0.443], [-2.046, -1.672, -0.596], [-0.358, 0.134, -2.138], [2.897, 2.078, 0.197], [0.066, -0.107, 2.015]]}

Bonds of each atom but hydrogen, with their lengths:
N1: C2 1.463, H11 1.010, H12 1.011
C2: N1 1.463, C3 1.493, H13 1.090, H14 1.092
C3: C2 1.493, C4 1.376, N10 1.355
C4: C3 1.376, C5 1.406, H15 1.075
C5: C4 1.406, C6 1.479, N9 1.332
C6: C5 1.479, O7 1.200, O8 1.344
O7: C6 1.200
O8: C6 1.344, H16 0.968
N9: C5 1.332, N10 1.334
N10: C3 1.355, N9 1.334, H17 1.006

Double bond: C6=O7
Aromatic bonds: C3:C4, C3:N10, C4:C5, C5:N9, N9:N10

SMILES: NCc1cc(C(=O)O)n[nH]1

{"atoms": ["O", "C", "O", "C", "C", "C", "C", "C", "C", "C", "C", "C", "O", "O", "H", "H", "H", "H", "H", "H", "H", "H", "H", "H", "H", "H"],
 "positions": [[-2.578, -4.767, 2.232], [-1.554, -4.197, 2.497], [-0.965, -4.285, 3.708], [-0.746, -3.333, 1.565], [-1.476, -3.016, 0.298], [-1.357, -1.877, -0.401], [-0.508, -0.753, -0.065], [-0.445, 0.368, -0.811], [0.404, 1.496, -0.494], [0.454, 2.616, -1.229], [1.322, 3.782, -0.894], [2.126, 4.264, -2.074], [1.96, 3.945, -3.221], [3.07, 5.15, -1.693], [-1.521, -4.869, 4.237], [0.174, -3.889, 1.36], [-0.442, -2.442, 2.111], [-2.146, -3.786, -0.061], [-1.943, -1.774, -1.306], [0.112, -0.815, 0.822], [-1.054, 0.443, -1.706], [1.028, 1.41, 0.39], [-0.155, 2.701, -2.121], [2.002, 3.557, -0.074], [0.723, 4.638, -0.571], [3.518, 5.431, -2.5]]}

Bonds of each atom but hydrogen, with their lengths:
O1: C2 1.202
C2: O1 1.202, O3 1.350, C4 1.506
O3: C2 1.350, H15 0.964
C4: C2 1.506, C5 1.496, H16 1.094, H17 1.088
C5: C4 1.496, C6 1.342, H18 1.082
C6: C5 1.342, C7 1.448, H19 1.083
C7: C6 1.448, C8 1.348, H20 1.084
C8: C7 1.348, C9 1.447, H21 1.085
C9: C8 1.447, C10 1.341, H22 1.085
C10: C9 1.341, C11 1.492, H23 1.083
C11: C10 1.492, C12 1.507, H24 1.089, H25 1.094
C12: C11 1.507, O13 1.202, O14 1.350
O13: C12 1.202
O14: C12 1.350, H26 0.965

Double bonds: O1=C2, C5=C6, C7=C8, C9=C10, C12=O13

C5=C6 Z: C4 and C7 on the same side
C7=C8 E: C6 and C9 on opposite sides
C9=C10 E: C8 and C11 on opposite sides

SMILES: O=C(O)C\C=C/C=C/C=C/CC(=O)O

{"atoms": ["C", "S", "C", "N", "C", "C", "C", "C", "C", "N", "C", "C", "H", "H", "H", "H", "H", "H", "H", "H", "H", "H", "H", "H", "H", "H"],
 "positions": [[-0.413, -3.589, -1.746], [-0.951, -2.167, -0.781], [0.518, -2.012, 0.314], [1.74, -1.603, -0.339], [0.176, -1.052, 1.455], [-0.052, 0.369, 1.014], [-1.329, 0.831, 0.7], [-1.54, 2.131, 0.263], [-0.468, 3.014, 0.121], [-0.684, 4.341, -0.261], [0.813, 2.563, 0.44], [1.012, 1.26, 0.88], [-1.208, -3.815, -2.453], [0.491, -3.368, -2.309], [-0.251, -4.457, -1.109], [0.68, -3.006, 0.736], [1.599, -0.712, -0.799], [2.012, -2.269, -1.048], [-0.71, -1.428, 1.967], [1.012, -1.088, 2.155], [-2.176, 0.164, 0.798], [-2.543, 2.47, 0.035], [-1.51, 4.475, -0.821], [0.114, 4.779, -0.689], [1.655, 3.239, 0.351], [2.014, 0.931, 1.127]]}

Bonds of each atom but hydrogen, with their lengths:
C1: S2 1.801, H13 1.088, H14 1.088, H15 1.089
S2: C1 1.801, C3 1.839
C3: S2 1.839, N4 1.445, C5 1.530, H16 1.092
N4: C3 1.445, H17 1.013, H18 1.010
C5: C3 1.530, C6 1.505, H19 1.090, H20 1.091
C6: C5 1.505, C7 1.394, C12 1.394
C7: C6 1.394, C8 1.388, H21 1.083
C8: C7 1.388, C9 1.396, H22 1.083
C9: C8 1.396, N10 1.398, C11 1.395
N10: C9 1.398, H23 1.007, H24 1.006
C11: C9 1.395, C12 1.390, H25 1.083
C12: C6 1.394, C11 1.390, H26 1.083

Aromatic bonds: C6:C7, C6:C12, C7:C8, C8:C9, C9:C11, C11:C12

C3 [C@@H]: H16, N4, C5 clockwise seen from S2

SMILES: CS[C@@H](N)Cc1ccc(N)cc1

{"atoms": ["C", "C", "O", "C", "C", "C", "O", "C", "C", "C", "O", "O", "H", "H", "H", "H", "H", "H", "H", "H", "H", "H"],
 "positions": [[-2.124, 0.853, -3.062], [-0.94, 0.172, -2.436], [-0.883, -1.029, -2.294], [0.201, 1.07, -1.993], [1.033, 0.419, -0.91], [0.248, 0.252, 0.367], [-0.877, 0.689, 0.495], [0.934, -0.474, 1.472], [0.318, -0.705, 2.634], [1.021, -1.427, 3.718], [2.149, -1.845, 3.664], [0.236, -1.567, 4.803], [-1.799, 1.565, -3.822], [-2.644, 1.418, -2.287], [-2.795, 0.118, -3.494], [-0.202, 2.024, -1.657], [0.812, 1.271, -2.877], [1.927, 1.004, -0.681], [1.375, -0.569, -1.225], [1.949, -0.824, 1.322], [-0.695, -0.371, 2.803], [0.76, -2.041, 5.459]]}

Bonds of each atom but hydrogen, with their lengths:
C1: C2 1.502, H13 1.091, H14 1.091, H15 1.085
C2: C1 1.502, O3 1.211, C4 1.518
O3: C2 1.211
C4: C2 1.518, C5 1.513, H16 1.089, H17 1.093
C5: C4 1.513, C6 1.508, H18 1.093, H19 1.092
C6: C5 1.508, O7 1.214, C8 1.490
O7: C6 1.214
C8: C6 1.490, C9 1.335, H20 1.084
C9: C8 1.335, C10 1.480, H21 1.080
C10: C9 1.480, O11 1.204, O12 1.346
O11: C10 1.204
O12: C10 1.346, H22 0.964

Double bonds: C2=O3, C6=O7, C8=C9, C10=O11

C8=C9 E: C6 and C10 on opposite sides

SMILES: CC(=O)CCC(=O)/C=C/C(=O)O

{"atoms": ["C", "C", "O", "O", "C", "C", "N", "O", "C", "C", "C", "H", "H", "H", "H", "H", "H", "H", "H", "H", "H", "H"],
 "positions": [[1.628, -0.819, -3.279], [1.099, -0.039, -2.114], [0.28, 0.843, -2.171], [1.662, -0.455, -0.961], [1.193, 0.209, 0.22], [-0.131, -0.365, 0.678], [0.116, -1.766, 1.126], [-0.585, -2.577, 0.572], [-0.671, 0.389, 1.86], [-1.532, 1.591, 1.588], [-2.147, 0.331, 2.131], [1.439, -1.878, -3.12], [2.705, -0.681, -3.352], [1.144, -0.481, -4.188], [1.083, 1.274, 0.031], [1.961, 0.035, 0.97], [-0.855, -0.377, -0.138], [-0.015, 0.432, 2.719], [-1.438, 2.436, 2.252], [-1.719, 1.839, 0.554], [-2.747, -0.264, 1.46], [-2.469, 0.326, 3.16]]}

Bonds of each atom but hydrogen, with their lengths:
C1: C2 1.498, H12 1.087, H13 1.088, H14 1.084
C2: C1 1.498, O3 1.205, O4 1.349
O3: C2 1.205
O4: C2 1.349, C5 1.434
C5: O4 1.434, C6 1.514, H15 1.087, H16 1.087
C6: C5 1.514, N7 1.491, C9 1.502, H17 1.091
N7: C6 1.491, O8 1.207
O8: N7 1.207
C9: C6 1.502, C10 1.503, C11 1.502, H18 1.082
C10: C9 1.503, C11 1.504, H19 1.079, H20 1.080
C11: C9 1.502, C10 1.504, H21 1.079, H22 1.078

Double bonds: C2=O3, N7=O8

C6 [C@@H]: H17, N7, C9 clockwise seen from C5

SMILES: CC(=O)OC[C@@H](N=O)C1CC1

{"atoms": ["C", "C", "O", "O", "C", "C", "O", "O", "C", "O", "C", "S", "C", "O", "H", "H", "H", "H", "H", "H", "H", "H", "H", "H"],
 "positions": [[2.433, -1.587, -0.977], [1.211, -1.832, -0.158], [0.086, -1.97, -0.569], [1.493, -1.859, 1.165], [0.352, -2.061, 1.985], [-0.72, -1.016, 1.785], [-1.894, -1.209, 1.915], [-0.184, 0.201, 1.511], [-1.035, 1.157, 0.966], [-1.121, 2.232, 1.473], [-1.647, 0.761, -0.345], [-0.568, 1.334, -1.711], [-0.881, 3.091, -1.541], [0.835, 1.118, -1.288], [3.269, -2.167, -0.598], [2.224, -1.829, -2.012], [2.668, -0.526, -0.904], [-0.106, -3.028, 1.796], [0.712, -2.01, 3.01], [-2.62, 1.231, -0.467], [-1.715, -0.316, -0.46], [-0.631, 3.414, -0.533], [-0.237, 3.575, -2.27], [-1.925, 3.293, -1.772]]}

Bonds of each atom but hydrogen, with their lengths:
C1: C2 1.491, H15 1.086, H16 1.083, H17 1.089
C2: C1 1.491, O3 1.206, O4 1.353
O3: C2 1.206
O4: C2 1.353, C5 1.420
C5: O4 1.420, C6 1.510, H18 1.087, H19 1.088
C6: C5 1.510, O7 1.197, O8 1.358
O7: C6 1.197
O8: C6 1.358, C9 1.391
C9: O8 1.391, O10 1.192, C11 1.500
O10: C9 1.192
C11: C9 1.500, S12 1.833, H20 1.087, H21 1.085
S12: C11 1.833, C13 1.793, O14 1.481
C13: S12 1.793, H22 1.088, H23 1.086, H24 1.088
O14: S12 1.481

Double bonds: C2=O3, C6=O7, C9=O10, S12=O14

SMILES: CC(=O)OCC(=O)OC(=O)C[S@@](C)=O

{"atoms": ["C", "S", "C", "C", "N", "C", "C", "C", "F", "F", "H", "H", "H", "H", "H", "H", "H", "H", "H", "H", "H"],
 "positions": [[3.281, -2.005, 1.153], [1.903, -2.348, 0.035], [0.754, -1.128, 0.547], [0.446, -0.104, -0.272], [-0.444, 0.914, -0.013], [-1.194, 0.866, 1.224], [-1.043, 1.566, -1.15], [-2.13, 0.749, -1.814], [-3.184, 0.595, -0.968], [-2.586, 1.413, -2.908], [4.045, -2.754, 0.956], [3.686, -1.014, 0.967], [2.962, -2.089, 2.189], [0.27, -1.26, 1.505], [0.943, -0.031, -1.232], [-1.836, -0.017, 1.29], [-1.818, 1.754, 1.294], [-0.5, 0.856, 2.063], [-1.477, 2.52, -0.847], [-0.276, 1.763, -1.898], [-1.803, -0.243, -2.122]]}

Bonds of each atom but hydrogen, with their lengths:
C1: S2 1.807, H11 1.088, H12 1.087, H13 1.087
S2: C1 1.807, C3 1.752
C3: S2 1.752, C4 1.347, H14 1.081
C4: C3 1.347, N5 1.377, H15 1.083
N5: C4 1.377, C6 1.447, C7 1.441
C6: N5 1.447, H16 1.094, H17 1.088, H18 1.089
C7: N5 1.441, C8 1.513, H19 1.091, H20 1.089
C8: C7 1.513, F9 1.360, F10 1.359, H21 1.089
F9: C8 1.360
F10: C8 1.359

Double bond: C3=C4

C3=C4 E: S2 and N5 on opposite sides

SMILES: CS/C=C/N(C)CC(F)F